Computed geometry (isolated molecules, Å, at the energy minimum):

36
C11H16F4N2O2S
F 0.491 2.272 -1.658
H -0.993 0.695 -0.963
O -2.950 -2.092 -1.060
F 1.249 -0.403 -2.260
H -0.808 -1.671 2.003
H 0.701 -2.538 -1.014
H 1.394 3.182 1.947
C -1.337 -2.038 1.124
H 0.411 0.107 1.647
C 0.207 0.784 0.807
H 1.028 -1.955 0.596
C 1.461 0.748 -0.091
C -2.347 0.646 0.672
H -0.886 2.085 1.885
C 2.813 0.494 0.617
C -0.880 -1.289 -0.129
H -2.380 0.395 1.733
C 1.604 1.985 -0.986
H 3.508 1.328 0.606
H -2.526 1.714 0.560
F 1.927 3.071 -0.264
H -2.406 -1.938 1.276
C 0.605 -1.666 -0.365
C -1.017 0.254 0.035
N -1.334 -1.591 -2.538
H -1.980 -1.766 -3.286
S 3.270 -0.852 -0.541
H -0.442 -1.179 -2.741
O 0.984 2.386 2.295
C 1.507 -0.574 -0.906
H 2.681 0.135 1.633
H -3.164 0.116 0.184
H -1.118 -3.100 1.017
N -0.043 2.120 1.324
C -1.815 -1.704 -1.277
F 2.585 1.841 -1.878
SMILES: C[C@H]1[C@H](NO)[C@@]2(C(F)(F)F)CS[C@@]2(F)C[C@]1(C)C(N)=O

28
C8H11BrF2N2O3S
F 1.890 -1.450 -0.858
H -1.113 0.717 1.744
O 0.808 1.430 2.965
H -0.480 -2.066 2.631
O 1.760 2.522 -0.392
S -1.219 -2.392 0.355
N 0.607 0.244 2.781
H 2.507 2.159 0.094
C -1.501 0.237 -2.789
H -0.562 1.680 -0.614
H -1.951 -0.629 -3.272
C -0.947 -0.800 -0.457
H -1.060 0.859 -3.569
C 1.510 -0.956 0.340
H -1.841 -0.217 -0.211
H 1.456 -1.789 1.037
H 0.340 -0.767 -2.243
F 2.504 -0.129 0.773
C -0.456 -0.187 -1.786
H 1.283 1.933 -2.176
H -2.294 0.810 -2.307
N 1.432 1.457 -1.292
C -1.056 -1.474 1.931
C -0.383 -0.084 1.692
Br -2.776 -1.190 2.815
C 0.211 -0.152 0.288
O 1.156 -0.673 3.373
C 0.175 0.907 -0.856
SMILES: C[C@H]1[C@H](NO)[C@@]2(C(F)F)[C@H]([N+](=O)[O-])[C@@H](Br)S[C@H]12

34
C10H16N2O4S2
O 1.252 -0.092 2.466
S 0.695 -4.493 1.214
C 1.328 -4.063 -0.321
S 1.253 -0.309 1.048
C -1.725 2.133 -0.081
H 1.501 2.557 1.129
H 2.197 -2.842 -3.258
C -0.412 0.311 -1.107
C -0.516 1.820 0.804
H -0.782 1.901 1.856
H 2.615 -1.302 -1.308
N -2.930 1.529 0.489
O 2.357 0.161 0.250
C 0.640 2.765 0.499
H 0.548 0.528 -1.573
H -1.042 2.129 -2.141
H -1.857 3.213 -0.195
H 0.322 3.791 0.681
H 1.561 -4.811 -1.057
H -2.360 1.015 -1.835
O 2.665 -2.935 -2.425
C -1.439 1.423 -1.415
H 0.965 2.688 -0.538
H -0.728 -0.668 -1.459
N 1.968 -2.037 -1.571
C 1.123 -2.031 0.768
O -3.337 2.348 1.599
H -1.039 -0.260 0.888
H -3.405 1.717 2.318
C 1.513 -2.714 -0.431
H 0.351 -2.605 2.732
H -3.681 1.660 -0.181
C -0.269 0.351 0.416
C 0.667 -2.880 1.740
SMILES: C[C@H]1[C@H](NO)CC[C@H]1S(=O)(=O)c1cscc1NO

34
C10H16N2O4S2
H 0.999 0.866 -0.593
C -0.973 0.113 0.010
N -0.136 3.164 -0.445
H -0.330 2.420 -2.356
C 1.136 -2.406 1.238
C 2.397 -2.906 1.084
H 0.504 -1.150 -1.973
H -3.139 0.439 0.088
H -1.227 -0.915 -0.251
S 3.580 -1.664 1.162
H -0.193 -4.903 0.547
C 0.126 -0.165 -2.248
H 2.671 0.584 1.518
O 0.187 -4.514 1.339
C 0.006 0.727 -1.019
C 1.151 -0.986 1.420
N -0.066 -3.127 1.165
O -1.195 -0.757 2.459
C -0.591 2.107 -1.346
H -2.617 2.865 -1.061
O 1.302 3.221 -0.570
H 0.809 0.272 -2.974
H 2.678 -3.936 0.958
C -2.094 1.917 -1.167
H 1.450 4.145 -0.779
O 0.144 1.300 2.058
C -2.223 1.022 0.070
H -0.254 2.840 0.513
H -2.209 1.627 0.977
C 2.412 -0.455 1.401
H -2.493 1.405 -2.043
H -0.843 -0.302 -2.732
S -0.275 -0.010 1.641
H -0.694 -2.839 1.908
SMILES: C[C@H]1[C@H](NO)CC[C@@H]1S(=O)(=O)c1cscc1NO

34
C10H16N2O4S2
C 1.759 -0.268 -2.522
H -0.340 2.032 -0.684
H -2.922 0.703 2.319
H 0.718 0.077 2.802
C 2.733 0.452 -3.152
H -0.830 -2.038 2.121
C -1.772 -0.476 0.935
H -2.584 -2.020 2.174
H 0.583 -1.866 -2.727
N 0.689 -0.942 -3.133
C -1.885 0.654 1.976
H 0.587 1.576 0.743
H -0.962 -0.192 -1.077
O 1.446 -0.958 1.323
C 2.969 0.537 -0.695
O 0.955 -1.121 -4.517
S 0.837 -1.027 0.020
H -2.683 -0.401 0.337
C -0.370 1.458 0.241
N -1.120 0.400 3.197
H 0.192 -0.717 -4.936
S 3.805 1.179 -2.026
C -1.723 -1.879 1.522
O 0.229 0.870 3.056
H -1.750 -2.632 0.737
H 3.283 0.714 0.320
H -2.357 2.241 0.610
C -0.646 -0.034 -0.044
O 0.533 -2.315 -0.546
C 1.899 -0.212 -1.098
H -1.177 2.722 1.832
H -1.478 1.013 3.919
C -1.492 1.906 1.186
H 2.876 0.564 -4.211
SMILES: C[C@H]1[C@@H](NO)CC[C@H]1S(=O)(=O)c1cscc1NO

34
C10H16N2O4S2
H 4.109 2.791 1.854
H 1.371 2.474 0.837
S -4.288 0.031 -2.184
N 2.564 1.828 2.384
H -1.150 1.689 0.543
C 2.328 -0.828 1.152
C 0.167 0.013 0.147
S -0.120 0.370 -1.569
H 0.328 0.536 2.940
O -0.020 1.787 -1.773
H -1.889 -4.319 -1.473
H 2.701 0.992 2.944
H 3.359 -0.586 1.405
H -1.588 0.239 1.442
H 2.199 0.649 -0.381
N -1.346 -2.536 -1.748
C 0.179 1.318 2.191
O 3.785 1.917 1.625
C -3.577 -1.530 -2.110
H 2.339 -1.668 0.458
H -0.009 -1.061 0.230
H -4.168 -2.418 -2.241
C -2.228 -1.456 -1.912
C 1.483 1.578 1.450
C -0.749 0.829 1.080
H -0.197 2.202 2.702
H -0.503 -2.381 -2.293
C -2.796 0.808 -1.947
O 0.699 -0.527 -2.342
C -1.782 -0.100 -1.815
H -2.702 1.881 -1.930
C 1.635 0.364 0.506
H 1.811 -1.154 2.057
O -1.946 -3.731 -2.229
SMILES: C[C@@H]1[C@H](NO)CC[C@H]1S(=O)(=O)c1cscc1NO